Reaction energies, calculated (gas phase, 298.15 K, from a machine-learned potential, ±0.03 eV)

reaction: ΔH (eV)
CC(=O)CC(=O)C=[N+]=[N-] + ClCl = [N-]=[N+]=CC(=O)CC(=O)CCl + Cl: -1.030
CC(=O)CC(=O)C=[N+]=[N-] + C = CC=O + CCC(=O)C=[N+]=[N-]: 0.366
CC(=O)CC(=O)C=[N+]=[N-] + C#N = CC(O)(C#N)CC(=O)C=[N+]=[N-]: -0.510
CC(=O)CC(=O)C=[N+]=[N-] + ClCl = CC(=O)C(Cl)C(=O)C=[N+]=[N-] + Cl: -1.054
CC(=O)CC(=O)C=[N+]=[N-] + CN = CN=C(C=[N+]=[N-])CC(C)=O + O: 0.061
CC(=O)CC(=O)C=[N+]=[N-] + NO = CC(=O)CC(C=[N+]=[N-])=NO + O: -0.250
CC(=O)CC(=O)C=[N+]=[N-] + [H][H] = CC(=O)CC(O)C=[N+]=[N-]: -0.332
CC(=O)CC(=O)C=[N+]=[N-] + O = CC(O)(O)CC(=O)C=[N+]=[N-]: -0.382